Enthalpies of homolysis (computed, isolated molecules, 298.15 K, ±0.02 eV)

CCCC([SiH3])Cl

| bond | radicals formed | enthalpy of homolysis (eV) |
| --- | --- | --- |
| C-H | [CH2]CCC([SiH3])Cl + [H] | 4.389 |
| C-H | C[CH]CC([SiH3])Cl + [H] | 4.299 |
| C-H | CC[CH]C([SiH3])Cl + [H] | 4.210 |
| Si-H | CCCC([SiH2])Cl + [H] | 4.001 |
| C-H | CCC[C]([SiH3])Cl + [H] | 3.986 |
| C-C | [CH3] + [CH2]CC([SiH3])Cl | 3.897 |
| C-C | [CH2]C + [CH2]C([SiH3])Cl | 3.796 |
| C-C | [CH2]CC + [SiH3][CH]Cl | 3.635 |
| C-Si | CCC[CH]Cl + [SiH3] | 3.521 |
| C-Cl | CCC[CH][SiH3] + [Cl] | 3.511 |

CCCCC(Cl)Cc1ccccc1

| bond | radicals formed | enthalpy of homolysis (eV) |
| --- | --- | --- |
| C-H | CCCCC(Cl)Cc1cc[c]cc1 + [H] | 4.898 |
| C-H | CCCCC(Cl)Cc1c[c]ccc1 + [H] | 4.883 |
| C-H | CCCCC(Cl)Cc1[c]cccc1 + [H] | 4.878 |
| C-C | [CH2]C(Cl)CCCC + [c]1ccccc1 | 4.464 |
| C-H | [CH2]CCCC(Cl)Cc1ccccc1 + [H] | 4.399 |
| C-H | CC[CH]CC(Cl)Cc1ccccc1 + [H] | 4.311 |
| C-H | C[CH]CCC(Cl)Cc1ccccc1 + [H] | 4.258 |
| C-H | CCC[CH]C(Cl)Cc1ccccc1 + [H] | 4.240 |
| C-H | CCCC[C](Cl)Cc1ccccc1 + [H] | 4.159 |
| C-C | [CH2]CC + [CH2]C(Cl)Cc1ccccc1 | 3.886 |
| C-C | [CH3] + [CH2]CCC(Cl)Cc1ccccc1 | 3.868 |
| C-H | CCCCC(Cl)[CH]c1ccccc1 + [H] | 3.867 |
| C-C | [CH2]CCC + Cl[CH]Cc1ccccc1 | 3.857 |
| C-C | [CH2]C + [CH2]CC(Cl)Cc1ccccc1 | 3.846 |
| C-Cl | CCCC[CH]Cc1ccccc1 + [Cl] | 3.737 |
| C-C | CCCC[CH]Cl + [CH2]c1ccccc1 | 3.324 |

CCCCC(F)Cl

| bond | radicals formed | enthalpy of homolysis (eV) |
| --- | --- | --- |
| C-F | CCCC[CH]Cl + [F] | 4.865 |
| C-H | [CH2]CCCC(F)Cl + [H] | 4.405 |
| C-H | CCC[CH]C(F)Cl + [H] | 4.315 |
| C-H | CC[CH]CC(F)Cl + [H] | 4.304 |
| C-H | C[CH]CCC(F)Cl + [H] | 4.274 |
| C-H | CCCC[C](F)Cl + [H] | 4.252 |
| C-C | [CH2]CCC + F[CH]Cl | 4.009 |
| C-C | [CH2]CC + [CH2]C(F)Cl | 3.925 |
| C-C | [CH3] + [CH2]CCC(F)Cl | 3.879 |
| C-C | [CH2]C + [CH2]CC(F)Cl | 3.857 |
| C-Cl | CCCC[CH]F + [Cl] | 3.735 |

CN(C)CCC(Cl)CF

| bond | radicals formed | enthalpy of homolysis (eV) |
| --- | --- | --- |
| C-F | [CH2]C(Cl)CCN(C)C + [F] | 4.881 |
| C-H | CN(C)C[CH]C(Cl)CF + [H] | 4.268 |
| C-H | CN(C)CCC(Cl)[CH]F + [H] | 4.266 |
| C-H | CN(C)CC[C](Cl)CF + [H] | 4.169 |
| C-H | [CH2]N(C)CCC(Cl)CF + [H] | 4.032 |
| C-H | CN(C)[CH]CC(Cl)CF + [H] | 3.990 |
| C-C | CN(C)CC[CH]Cl + [CH2]F | 3.887 |
| C-C | [CH2]CN(C)C + FC[CH]Cl | 3.864 |
| C-Cl | CN(C)CC[CH]CF + [Cl] | 3.677 |
| C-C | [CH2]N(C)C + [CH2]C(Cl)CF | 3.576 |
| C-N | C[N]C + [CH2]CC(Cl)CF | 3.458 |
| C-N | [CH3] + C[N]CCC(Cl)CF | 3.400 |